Calculated bond dissociation enthalpy by substituent (isolated molecules, 298.15 K, ±2 kJ/mol)

substituent,molecule,product,bond dissociation enthalpy (kJ/mol)
phenyl,FC(F)(F)c1cccnc1-c1ccccc1,FC(F)(F)c1c[c]cnc1-c1ccccc1 + [H],477
methoxycarbonyl,COC(=O)c1ncccc1C(F)(F)F,COC(=O)c1nc[c]cc1C(F)(F)F + [H],477
aminomethyl,NCc1ncccc1C(F)(F)F,NCc1nc[c]cc1C(F)(F)F + [H],477
benzyl,FC(F)(F)c1cccnc1Cc1ccccc1,FC(F)(F)c1c[c]cnc1Cc1ccccc1 + [H],478
formyl,O=Cc1ncccc1C(F)(F)F,O=Cc1nc[c]cc1C(F)(F)F + [H],478
vinyl,C=Cc1ncccc1C(F)(F)F,C=Cc1nc[c]cc1C(F)(F)F + [H],478
carbamoyl,NC(=O)c1ncccc1C(F)(F)F,NC(=O)c1nc[c]cc1C(F)(F)F + [H],478
cyclopropyl,FC(F)(F)c1cccnc1C1CC1,FC(F)(F)c1c[c]cnc1C1CC1 + [H],479
dimethylamino,CN(C)c1ncccc1C(F)(F)F,CN(C)c1nc[c]cc1C(F)(F)F + [H],479
cyano,N#Cc1ncccc1C(F)(F)F,N#Cc1nc[c]cc1C(F)(F)F + [H],479
methylsulfonyl,CS(=O)(=O)c1ncccc1C(F)(F)F,CS(=O)(=O)c1nc[c]cc1C(F)(F)F + [H],479
bromo,FC(F)(F)c1cccnc1Br,FC(F)(F)c1c[c]cnc1Br + [H],480
methylthio,CSc1ncccc1C(F)(F)F,CSc1nc[c]cc1C(F)(F)F + [H],480
mercapto,FC(F)(F)c1cccnc1S,FC(F)(F)c1c[c]cnc1S + [H],480
carboxy,O=C(O)c1ncccc1C(F)(F)F,O=C(O)c1nc[c]cc1C(F)(F)F + [H],480
chloro,FC(F)(F)c1cccnc1Cl,FC(F)(F)c1c[c]cnc1Cl + [H],480
acetoxy,CC(=O)Oc1ncccc1C(F)(F)F,CC(=O)Oc1nc[c]cc1C(F)(F)F + [H],481
methoxy,COc1ncccc1C(F)(F)F,COc1nc[c]cc1C(F)(F)F + [H],482
acetamido,CC(=O)Nc1ncccc1C(F)(F)F,CC(=O)Nc1nc[c]cc1C(F)(F)F + [H],482
fluoro,Fc1ncccc1C(F)(F)F,Fc1nc[c]cc1C(F)(F)F + [H],483

substituent,molecule,product,bond dissociation enthalpy (kJ/mol)
ethynyl,C#CCS(=O)(=O)NCC#N,C#CCS(=O)(=O)N[CH]C#N + [H],362
cyclopropyl,N#CCNS(=O)(=O)CC1CC1,N#C[CH]NS(=O)(=O)CC1CC1 + [H],364
methyl,CCS(=O)(=O)NCC#N,CCS(=O)(=O)N[CH]C#N + [H],365
tert-butyl,CC(C)(C)CS(=O)(=O)NCC#N,CC(C)(C)CS(=O)(=O)N[CH]C#N + [H],365
phenyl,N#CCNS(=O)(=O)Cc1ccccc1,N#C[CH]NS(=O)(=O)Cc1ccccc1 + [H],365
hydroxy,N#CCNS(=O)(=O)CO,N#C[CH]NS(=O)(=O)CO + [H],365
methylthio,CSCS(=O)(=O)NCC#N,CSCS(=O)(=O)N[CH]C#N + [H],366
vinyl,C=CCS(=O)(=O)NCC#N,C=CCS(=O)(=O)N[CH]C#N + [H],366
ethyl,CCCS(=O)(=O)NCC#N,CCCS(=O)(=O)N[CH]C#N + [H],367
acetoxy,CC(=O)OCS(=O)(=O)NCC#N,CC(=O)OCS(=O)(=O)N[CH]C#N + [H],368
fluoro,N#CCNS(=O)(=O)CF,N#C[CH]NS(=O)(=O)CF + [H],369
methoxycarbonyl,COC(=O)CS(=O)(=O)NCC#N,COC(=O)CS(=O)(=O)N[CH]C#N + [H],370
carboxy,N#CCNS(=O)(=O)CC(=O)O,N#C[CH]NS(=O)(=O)CC(=O)O + [H],371
acetyl,CC(=O)CS(=O)(=O)NCC#N,CC(=O)CS(=O)(=O)N[CH]C#N + [H],371
methylsulfonyl,CS(=O)(=O)CS(=O)(=O)NCC#N,CS(=O)(=O)CS(=O)(=O)N[CH]C#N + [H],371
cyano,N#CCNS(=O)(=O)CC#N,N#C[CH]NS(=O)(=O)CC#N + [H],371
mercapto,N#CCNS(=O)(=O)CS,N#C[CH]NS(=O)(=O)CS + [H],372
trifluoromethyl,N#CCNS(=O)(=O)CC(F)(F)F,N#C[CH]NS(=O)(=O)CC(F)(F)F + [H],373
amino,N#CCNS(=O)(=O)CN,N#C[CH]NS(=O)(=O)CN + [H],373
aminomethyl,N#CCNS(=O)(=O)CCN,N#C[CH]NS(=O)(=O)CCN + [H],383

substituent,molecule,product,bond dissociation enthalpy (kJ/mol)
bromo,O=P(O)(O)OCCCCBr,O=P(O)(O)OCC[CH]CBr + [H],394
amino,NCCCCOP(=O)(O)O,NC[CH]CCOP(=O)(O)O + [H],410
cyano,N#CCCCCOP(=O)(O)O,N#CC[CH]CCOP(=O)(O)O + [H],410
H,CCCCOP(=O)(O)O,C[CH]CCOP(=O)(O)O + [H],413
trifluoromethyl,O=P(O)(O)OCCCCC(F)(F)F,O=P(O)(O)OCC[CH]CC(F)(F)F + [H],414
benzyl,O=P(O)(O)OCCCCCc1ccccc1,O=P(O)(O)OCC[CH]CCc1ccccc1 + [H],415
vinyl,C=CCCCCOP(=O)(O)O,C=CC[CH]CCOP(=O)(O)O + [H],417